**Computed conformers (isolated molecules, atoms numbered as in the SMILES, hydrogens last, machine-learned potential, ±0.1 kcal/mol)**

NCOC(=O)[C@H](N)Cl

conformer: shape | relative energy (kcal/mol)
1: H9-N1-C2-O3 -61°; N1-C2-O3-C4 175°; C2-O3-C4-O5 4°; O3-C4-C6-N7 -152°; C4-C6-N7-H14 -172° | 0.00
2: H9-N1-C2-O3 61°; N1-C2-O3-C4 179°; C2-O3-C4-O5 -2°; O3-C4-C6-N7 43°; C4-C6-N7-H14 180° | 1.06
3: H9-N1-C2-O3 121°; N1-C2-O3-C4 -178°; C2-O3-C4-O5 4°; O3-C4-C6-N7 -151°; C4-C6-N7-H14 -172° | 3.36
4: H9-N1-C2-O3 -61°; N1-C2-O3-C4 176°; C2-O3-C4-O5 5°; O3-C4-C6-N7 -164°; C4-C6-N7-H14 117° | 3.70

NC(=O)c1cncc(O)c1

1: H11-N1-C2-O3 163°; N1-C2-C4-C5 -16°; C7-C8-O9-H15 -180° | 0.00
2: H11-N1-C2-O3 162°; N1-C2-C4-C5 -19°; C7-C8-O9-H15 0° | 0.38
3: H11-N1-C2-O3 -9°; N1-C2-C4-C5 -159°; C7-C8-O9-H15 -1° | 1.08
4: H11-N1-C2-O3 -10°; N1-C2-C4-C5 -158°; C7-C8-O9-H15 -179° | 1.93

O/N=C/c1c[nH]cn1

1: H9-O1-N2-C3 -180°; N2-C3-C4-C5 0° | 0.00
2: H9-O1-N2-C3 180°; N2-C3-C4-C5 179° | 2.26

CC(=O)C[C@H](O)C(=O)CCO

1: C1-C2-C4-C5 179°; C2-C4-C5-O6 71°; C4-C5-O6-H18 -94°; C4-C5-C7-O8 -31°; C5-C7-C9-C10 -95°; hydrogen bond O6-H···O11 1.88 Å; hydrogen bond O11-H···O3 1.85 Å | 0.00
2: C1-C2-C4-C5 -171°; C2-C4-C5-O6 -60°; C4-C5-O6-H18 60°; C4-C5-C7-O8 -55°; C5-C7-C9-C10 -87°; hydrogen bond O6-H···O3 2.00 Å; hydrogen bond O11-H···O6 1.99 Å | 1.52
3: C1-C2-C4-C5 -173°; C2-C4-C5-O6 -153°; C4-C5-O6-H18 -129°; C4-C5-C7-O8 124°; C5-C7-C9-C10 -171°; hydrogen bond O6-H···O8 1.97 Å; hydrogen bond O11-H···O8 2.17 Å | 2.36
4: C1-C2-C4-C5 153°; C2-C4-C5-O6 65°; C4-C5-O6-H18 -51°; C4-C5-C7-O8 -16°; C5-C7-C9-C10 51°; hydrogen bond O6-H···O3 1.98 Å | 2.64
5: C1-C2-C4-C5 -170°; C2-C4-C5-O6 -62°; C4-C5-O6-H18 61°; C4-C5-C7-O8 -24°; C5-C7-C9-C10 58°; hydrogen bond O6-H···O3 2.04 Å | 3.51